# Reaction thermochemistry, calculated (gas phase, 298.15 K, ±4 kJ/mol)

reaction: type, reaction enthalpy (kJ/mol), Gibbs energy of reaction (kJ/mol), log10 K
C=CCC1CCC=C1c1ccc(Cl)cc1 + chlorine (ClCl) -> C=CCC1CC(Cl)C=C1c1ccc(Cl)cc1 + hydrogen chloride (Cl): chlorination of a saturated carbon, -133.5, -131.1, 23.0
C=CCC1CCC=C1c1ccc(Cl)cc1 + water (O) -> CC(O)CC1CCC=C1c1ccc(Cl)cc1: addition of water to the C=C bond, -52.2, -4.9, 0.9
C=CCC1CCC=C1c1ccc(Cl)cc1 + hydrogen ([H][H]) -> C=CCC1CCCC1c1ccc(Cl)cc1: hydrogenation of the C=C bond, -98.6, -63.3, 11.1
C=CCC1CCC=C1c1ccc(Cl)cc1 + hydrogen bromide (Br) -> C=CCC1CCC(Br)C1c1ccc(Cl)cc1: addition of hydrogen bromide to the C=C bond, -52.1, -5.8, 1.0
C=CCC1CCC=C1c1ccc(Cl)cc1 + hydrogen chloride (Cl) -> ClCCCC1CCC=C1c1ccc(Cl)cc1: addition of hydrogen chloride to the C=C bond, -62.7, -15.2, 2.7
C=CCC1CCC=C1c1ccc(Cl)cc1 + 1,3-butadiene (C=CC=C) -> Clc1ccc(C2=CCCC2CC2CC=CCC2)cc1: Diels-Alder reaction with 1,3-butadiene, -164.5, -99.0, 17.3
C=CCC1CCC=C1c1ccc(Cl)cc1 + methane (C) -> propene (C=CC) + CC1CCC=C1c1ccc(Cl)cc1: exchange of groups with methane, 12.2, 2.5, -0.4
C=CCC1CCC=C1c1ccc(Cl)cc1 + hydrogen ([H][H]) -> CCCC1CCC=C1c1ccc(Cl)cc1: hydrogenation of the C=C bond, -124.2, -88.8, 15.6